**Bonds broken and formed (computed, gas phase, 298.15 K, bond dissociation enthalpies in kcal/mol, ±0.5 kcal/mol)**

Nc1cncc([N+](=O)[O-])c1 + water, O -> hydroxylamine, NO + 3-nitropyridine, O=[N+]([O-])c1cccnc1: ΔH 46.7 kcal/mol
  broken: N-C in Nc1cncc([N+](=O)[O-])c1 105.7, O-H in water, O 118.6
  formed: N-O in hydroxylamine, NO 63.6, C-H in 3-nitropyridine, O=[N+]([O-])c1cccnc1 114.0

O=C(O)c1cncc(F)c1 + hydrogen bromide, Br -> Fc1cncc(Br)c1 + formic acid, O=CO: ΔH 13.6 kcal/mol
  broken: C-C in O=C(O)c1cncc(F)c1 105.8, Br-H in hydrogen bromide, Br 87.2
  formed: C-Br in Fc1cncc(Br)c1 81.0, C-H in formic acid, O=CO 98.4